Conformers, calculated (isolated molecules, atoms numbered as in the SMILES, hydrogens last, ±0.4 kJ/mol)

**C[C@H](CN(C)C)C(C)(C)C**

{"conformer": "1", "shape": "C1-C2-C3-N4 72°; C2-C3-N4-C5 79°; C1-C2-C7-C8 -165°", "delta_e_kj_per_mol": 0.00}
{"conformer": "2", "shape": "C1-C2-C3-N4 177°; C2-C3-N4-C5 170°; C1-C2-C7-C8 79°", "delta_e_kj_per_mol": 2.83}
{"conformer": "3", "shape": "C1-C2-C3-N4 98°; C2-C3-N4-C5 -60°; C1-C2-C7-C8 -170°", "delta_e_kj_per_mol": 12.05}
{"conformer": "4", "shape": "C1-C2-C3-N4 -72°; C2-C3-N4-C5 88°; C1-C2-C7-C8 173°", "delta_e_kj_per_mol": 13.19}

**C[C@H](CN(C)C)C(F)(F)F**

{"conformer": "1", "shape": "C1-C2-C3-N4 57°; C2-C3-N4-C5 70°; C1-C2-C7-F8 -58°", "delta_e_kj_per_mol": 0.00}
{"conformer": "2", "shape": "C1-C2-C3-N4 -178°; C2-C3-N4-C5 170°; C1-C2-C7-F8 -166°", "delta_e_kj_per_mol": 6.56}
{"conformer": "3", "shape": "C1-C2-C3-N4 -55°; C2-C3-N4-C5 131°; C1-C2-C7-F8 175°", "delta_e_kj_per_mol": 11.88}
{"conformer": "4", "shape": "C1-C2-C3-N4 70°; C2-C3-N4-C5 -78°; C1-C2-C7-F8 -56°", "delta_e_kj_per_mol": 14.87}
{"conformer": "5", "shape": "C1-C2-C3-N4 -42°; C2-C3-N4-C5 -64°; C1-C2-C7-F8 178°", "delta_e_kj_per_mol": 26.28}

**C[C@H](CN(C)C)O[N+](=O)[O-]**

{"conformer": "1", "shape": "C1-C2-C3-N4 -178°; C2-C3-N4-C5 159°; C1-C2-O7-N8 -152°; C2-O7-N8-O9 -161°", "delta_e_kj_per_mol": 0.00}
{"conformer": "2", "shape": "C1-C2-C3-N4 76°; C2-C3-N4-C5 81°; C1-C2-O7-N8 -160°; C2-O7-N8-O9 5°", "delta_e_kj_per_mol": 0.51}
{"conformer": "3", "shape": "C1-C2-C3-N4 58°; C2-C3-N4-C5 69°; C1-C2-O7-N8 -79°; C2-O7-N8-O9 176°", "delta_e_kj_per_mol": 2.38}
{"conformer": "4", "shape": "C1-C2-C3-N4 -43°; C2-C3-N4-C5 164°; C1-C2-O7-N8 -161°; C2-O7-N8-O9 -174°", "delta_e_kj_per_mol": 3.73}
{"conformer": "5", "shape": "C1-C2-C3-N4 -42°; C2-C3-N4-C5 165°; C1-C2-O7-N8 -79°; C2-O7-N8-O9 176°", "delta_e_kj_per_mol": 4.39}

**C[C@H](CN)CC(C)(C)C**

{"conformer": "1", "shape": "C1-C2-C3-N4 169°; C2-C3-N4-H16 -58°; C1-C2-C5-C6 -100°; C2-C5-C6-C7 175°", "delta_e_kj_per_mol": 0.00}
{"conformer": "2", "shape": "C1-C2-C3-N4 65°; C2-C3-N4-H16 -60°; C1-C2-C5-C6 -135°; C2-C5-C6-C7 -175°", "delta_e_kj_per_mol": 0.93}
{"conformer": "3", "shape": "C1-C2-C3-N4 166°; C2-C3-N4-H16 64°; C1-C2-C5-C6 -101°; C2-C5-C6-C7 175°", "delta_e_kj_per_mol": 0.99}
{"conformer": "4", "shape": "C1-C2-C3-N4 59°; C2-C3-N4-H16 68°; C1-C2-C5-C6 -100°; C2-C5-C6-C7 55°", "delta_e_kj_per_mol": 1.08}
{"conformer": "5", "shape": "C1-C2-C3-N4 174°; C2-C3-N4-H16 -166°; C1-C2-C5-C6 -62°; C2-C5-C6-C7 80°", "delta_e_kj_per_mol": 4.51}

**C[C@H](CO)CC(N)=O**

{"conformer": "1", "shape": "C1-C2-C3-O4 -172°; C2-C3-O4-H15 79°; C1-C2-C5-C6 74°; C2-C5-C6-N7 -103°; C5-C6-N7-H18 -3°; hydrogen bond O4-H···O8 2.01 Å", "delta_e_kj_per_mol": 0.00}
{"conformer": "2", "shape": "C1-C2-C3-O4 -71°; C2-C3-O4-H15 -80°; C1-C2-C5-C6 170°; C2-C5-C6-N7 98°; C5-C6-N7-H18 -179°; hydrogen bond O4-H···O8 2.03 Å", "delta_e_kj_per_mol": 0.26}

**C[C@H](CO)CN(C)C**

{"conformer": "1", "shape": "C1-C2-C3-O4 173°; C2-C3-O4-H15 48°; C1-C2-C5-N6 -179°; C2-C5-N6-C7 -165°; hydrogen bond O4-H···N6 1.96 Å", "delta_e_kj_per_mol": 0.00}
{"conformer": "2", "shape": "C1-C2-C3-O4 -75°; C2-C3-O4-H15 -72°; C1-C2-C5-N6 164°; C2-C5-N6-C7 -171°", "delta_e_kj_per_mol": 8.17}
{"conformer": "3", "shape": "C1-C2-C3-O4 60°; C2-C3-O4-H15 175°; C1-C2-C5-N6 177°; C2-C5-N6-C7 -172°", "delta_e_kj_per_mol": 15.98}
{"conformer": "4", "shape": "C1-C2-C3-O4 -59°; C2-C3-O4-H15 -169°; C1-C2-C5-N6 -177°; C2-C5-N6-C7 -165°", "delta_e_kj_per_mol": 16.38}
{"conformer": "5", "shape": "C1-C2-C3-O4 -174°; C2-C3-O4-H15 67°; C1-C2-C5-N6 95°; C2-C5-N6-C7 -72°; hydrogen bond O4-H···N6 2.14 Å", "delta_e_kj_per_mol": 16.70}